A distorted molecule, calculated positions (bohr) and forces (hartree/bohr, ±0.00018). Atoms in the order of the SMILES, hydrogens last

# CC(=O)/C=C\N(C)CC(F)(F)F

Energy above the relaxed shape: 0.0151 hartree

Positions:
C1 1.849 -4.764 -4.211
C2 1.813 -2.973 -1.842
O3 3.623 -1.693 -1.439
C4 -0.562 -2.918 -0.518
C5 -1.538 -1.352 1.277
N6 -0.731 0.849 2.249
C7 -2.250 2.077 4.228
C8 1.216 2.437 1.186
C9 0.216 4.170 -0.885
F10 -1.437 5.742 0.033
F11 -0.762 2.800 -2.750
F12 2.130 5.506 -1.843
H13 0.373 -4.126 -5.523
H14 1.352 -6.632 -3.525
H15 3.612 -4.562 -5.040
H16 -1.854 -4.520 -0.860
H17 -3.246 -1.934 2.155
H18 -1.020 2.849 5.697
H19 -3.462 0.543 5.169
H20 -3.521 3.471 3.482
H21 2.656 1.221 0.460
H22 2.014 3.643 2.724

Forces:
C1 -0.0413 0.0182 0.0380
C2 -0.0348 -0.0279 -0.0477
O3 0.0414 0.0255 0.0166
C4 -0.0227 -0.0183 0.0111
C5 0.0170 0.0004 -0.0071
N6 -0.0046 0.0248 0.0157
C7 -0.0132 -0.0443 0.0160
C8 -0.0004 0.0077 0.0171
C9 0.0374 -0.0302 0.0094
F10 -0.0262 0.0194 -0.0004
F11 -0.0104 0.0051 -0.0046
F12 0.0008 0.0052 -0.0034
H13 0.0030 -0.0028 0.0038
H14 0.0049 -0.0057 -0.0069
H15 0.0332 -0.0051 -0.0152
H16 0.0114 0.0089 -0.0019
H17 -0.0137 -0.0062 0.0032
H18 -0.0018 0.0015 -0.0051
H19 0.0181 0.0238 -0.0128
H20 -0.0028 0.0100 -0.0029
H21 0.0111 -0.0019 -0.0094
H22 -0.0064 -0.0081 -0.0135